Bonds broken and formed (computed, gas phase, 298.15 K, bond dissociation enthalpies in kJ/mol, from a machine-learned potential, ±2 kJ/mol)

C#CC1CC1N + hydrogen chloride, Cl -> C#CC1CC1Cl + ammonia, N
Broken: C-N in C#CC1CC1N 408, Cl-H in hydrogen chloride, Cl 431
Formed: C-Cl in C#CC1CC1Cl 387, N-H in ammonia, N 449
ΔH = 839 - 836 = 3 kJ/mol

CC(=O)C1CCOCC1 + chlorine, ClCl -> CC(=O)C1(Cl)CCOCC1 + hydrogen chloride, Cl
Broken: C-H in CC(=O)C1CCOCC1 371, Cl-Cl in chlorine, ClCl 242
Formed: C-Cl in CC(=O)C1(Cl)CCOCC1 311, H-Cl in hydrogen chloride, Cl 431
ΔH = 613 - 742 = -129 kJ/mol

CC#CC(=O)CC=O + hydrogen sulfide, S -> CC#CC(=O)CC(=O)S + hydrogen, [H][H]
Broken: C-H in CC#CC(=O)CC=O 374, S-H in hydrogen sulfide, S 380
Formed: C-S in CC#CC(=O)CC(=O)S 310, H-H in hydrogen, [H][H] 435
ΔH = 754 - 745 = 9 kJ/mol